## Reaction enthalpies from bond strengths (computed, isolated molecules, 298.15 K, bond dissociation enthalpies in kJ/mol, ±2 kJ/mol)

C=CCCCCCCN + chlorine (ClCl) → NCCCCCCl + C=CCCl: ΔH -93 kJ/mol
  broken: C-C in C=CCCCCCCN 311, Cl-Cl in chlorine (ClCl) 242
  formed: C-Cl in NCCCCCCl 356, C-Cl in C=CCCl 290

C[Si](C)(C)OC=C[SiH3] + chlorine (ClCl) → hydrogen chloride (Cl) + C[Si](C)(CCl)OC=C[SiH3]: ΔH -104 kJ/mol
  broken: H-C in C[Si](C)(C)OC=C[SiH3] 424, Cl-Cl in chlorine (ClCl) 242
  formed: H-Cl in hydrogen chloride (Cl) 431, C-Cl in C[Si](C)(CCl)OC=C[SiH3] 339

CN(C)C1CN(CO)CCO1 + hydrogen ([H][H]) → dimethylamine (CNC) + OCN1CCOCC1: ΔH -23 kJ/mol
  broken: N-C in CN(C)C1CN(CO)CCO1 341, H-H in hydrogen ([H][H]) 435
  formed: N-H in dimethylamine (CNC) 393, C-H in OCN1CCOCC1 406

NCOC(=O)C(O)C1CC1 + methane (C) → CC(=O)OCN + hydroxymethylcyclopropane (OCC1CC1): ΔH 25 kJ/mol
  broken: C-C in NCOC(=O)C(O)C1CC1 369, C-H in methane (C) 438
  formed: C-C in CC(=O)OCN 388, C-H in hydroxymethylcyclopropane (OCC1CC1) 394